## Calculated bond lengths and angles of NC/C=C\C=C/C(F)(F)F (gas phase, atoms numbered as in the SMILES, hydrogens last)

{"bond": "N1-C2", "length_angstrom": 1.464}
{"bond": "C2-C3", "length_angstrom": 1.499}
{"bond": "C3=C4", "length_angstrom": 1.344}
{"bond": "C4-C5", "length_angstrom": 1.453}
{"bond": "C5=C6", "length_angstrom": 1.340}
{"bond": "C6-C7", "length_angstrom": 1.495}
{"bond": "C7-F8", "length_angstrom": 1.342}
{"bond": "C7-F9", "length_angstrom": 1.341}
{"bond": "C7-F10", "length_angstrom": 1.337}
{"bond": "N1-H11", "length_angstrom": 1.012}
{"bond": "N1-H12", "length_angstrom": 1.012}
{"bond": "C2-H13", "length_angstrom": 1.088}
{"bond": "C2-H14", "length_angstrom": 1.091}
{"bond": "C3-H15", "length_angstrom": 1.085}
{"bond": "C4-H16", "length_angstrom": 1.081}
{"bond": "C5-H17", "length_angstrom": 1.081}
{"bond": "C6-H18", "length_angstrom": 1.079}

{"angle": "N1-C2-C3", "value_degrees": 113.7}
{"angle": "C2-C3-C4", "value_degrees": 127.7}
{"angle": "C3-C4-C5", "value_degrees": 124.8}
{"angle": "C4-C5-C6", "value_degrees": 125.8}
{"angle": "C5-C6-C7", "value_degrees": 124.1}
{"angle": "C6-C7-F8", "value_degrees": 112.6}
{"angle": "C6-C7-F9", "value_degrees": 112.8}
{"angle": "C6-C7-F10", "value_degrees": 110.5}
{"angle": "F8-C7-F9", "value_degrees": 106.4}
{"angle": "F8-C7-F10", "value_degrees": 107.0}
{"angle": "F9-C7-F10", "value_degrees": 107.1}